Conformers (computed, isolated molecules, atoms numbered as in the SMILES, hydrogens last, ±0.1 kcal/mol)

C#C[C@H](Nc1nonc1COc1cc[nH]n1)C(C)(C)C:

conformer	shape	energy above the lowest (kcal/mol)
1	C2-C3-N4-C5 76°; C3-N4-C5-N6 16°; N8-C9-C10-O11 -135°; C9-C10-O11-C12 -176°; C10-O11-C12-C13 180°	0.00
2	C2-C3-N4-C5 124°; C3-N4-C5-N6 17°; N8-C9-C10-O11 -138°; C9-C10-O11-C12 -179°; C10-O11-C12-C13 178°	0.07
3	C2-C3-N4-C5 80°; C3-N4-C5-N6 28°; N8-C9-C10-O11 142°; C9-C10-O11-C12 179°; C10-O11-C12-C13 179°	1.32
4	C2-C3-N4-C5 84°; C3-N4-C5-N6 -10°; N8-C9-C10-O11 138°; C9-C10-O11-C12 -69°; C10-O11-C12-C13 -7°	2.40
5	C2-C3-N4-C5 -49°; C3-N4-C5-N6 8°; N8-C9-C10-O11 -99°; C9-C10-O11-C12 -97°; C10-O11-C12-C13 -177°; hydrogen bond N4-H···N16 2.01 Å	2.43

C#C[C@](O)(Cl)c1ccc(/N=N/c2nnn(CN)n2)cn1:

conformer	shape	energy above the lowest (kcal/mol)
1	C2-C3-O4-H22 151°; C2-C3-C6-C7 35°; C8-C9-N10-N11 -176°; N10-N11-C12-N13 -2°; N14-N15-C16-N17 -100°; hydrogen bond O4-H···N20 1.97 Å	0.00
2	C2-C3-O4-H22 150°; C2-C3-C6-C7 37°; C8-C9-N10-N11 -174°; N10-N11-C12-N13 2°; N14-N15-C16-N17 102°; hydrogen bond O4-H···N20 1.96 Å	0.02
3	C2-C3-O4-H22 152°; C2-C3-C6-C7 34°; C8-C9-N10-N11 168°; N10-N11-C12-N13 -7°; N14-N15-C16-N17 99°; hydrogen bond O4-H···N20 1.97 Å	0.06